Calculated vibrations (gas phase, harmonic)

**O=C[C@@H]1C[C@@H](OC(=O)n2ncnn2)C[C@H]2C[C@@H]21, C10H12N4O3**

Vibrational wavenumbers, cm⁻¹: 28, 41, 48, 74, 88, 127, 148, 185, 198, 229, 264, 327, 344, 391, 418, 440, 471, 516, 536, 673, 676, 685, 716, 740, 774, 807, 849, 866, 876, 894, 904, 916, 931, 967, 990, 993, 1014, 1030, 1054, 1090, 1106, 1124, 1130, 1133, 1172, 1194, 1196, 1221, 1245, 1255, 1274, 1282, 1288, 1297, 1319, 1343, 1352, 1376, 1376, 1411, 1414, 1423, 1462, 1481, 1489, 1502, 1512, 1770, 1852, 2942, 3058, 3060, 3060, 3103, 3109, 3112, 3126, 3136, 3148, 3228, 3298
Zero-point energy: 142.5 kcal/mol
Entropy at 298.15 K (vibrations below 60 cm^-1 counted as 60): 508.3 J/(mol K)
Rotational constants (GHz): 1.087, 0.249, 0.237

**O=C[C@@H]1C[C@@H](OC(=O)n2ncnn2)C[C@H]2C[C@H]21, C10H12N4O3**

Vibrational wavenumbers, cm⁻¹: 31, 39, 46, 69, 93, 124, 164, 175, 194, 255, 276, 299, 343, 370, 400, 436, 489, 511, 556, 670, 677, 716, 744, 756, 771, 793, 843, 851, 881, 893, 905, 926, 960, 972, 993, 1009, 1029, 1031, 1069, 1078, 1100, 1123, 1130, 1137, 1140, 1193, 1197, 1217, 1246, 1249, 1270, 1282, 1291, 1320, 1328, 1360, 1374, 1379, 1404, 1410, 1417, 1423, 1439, 1478, 1492, 1502, 1507, 1778, 1854, 2922, 3021, 3042, 3062, 3088, 3108, 3116, 3144, 3147, 3166, 3238, 3298
Zero-point energy: 142.7 kcal/mol
Entropy at 298.15 K (vibrations below 60 cm^-1 counted as 60): 507.7 J/(mol K)
Rotational constants (GHz): 0.901, 0.279, 0.263

**C#CN1C[C@@H]1[SiH3], C4H7NSi**

Vibrational wavenumbers, cm⁻¹: 103, 157, 184, 261, 275, 519, 537, 567, 576, 621, 667, 723, 752, 856, 934, 958, 963, 980, 1031, 1102, 1135, 1179, 1296, 1328, 1509, 2184, 2254, 2270, 2277, 3131, 3141, 3232, 3473
Zero-point energy: 58.9 kcal/mol
Entropy at 298.15 K (vibrations below 60 cm^-1 counted as 60): 346.5 J/(mol K)
Rotational constants (GHz): 4.141, 2.522, 1.755

**C=C[C@@H](C[C@H](C=C)[C@H]1CO1)c1ccncc1, C14H17NO**

Vibrational wavenumbers, cm⁻¹: 32, 42, 60, 69, 79, 90, 122, 137, 187, 216, 237, 257, 289, 340, 384, 387, 411, 449, 508, 514, 574, 580, 674, 679, 696, 761, 790, 838, 840, 862, 893, 934, 936, 944, 954, 962, 980, 987, 1002, 1004, 1010, 1020, 1029, 1088, 1090, 1094, 1109, 1122, 1157, 1158, 1170, 1183, 1223, 1231, 1243, 1260, 1271, 1291, 1307, 1315, 1325, 1333, 1359, 1383, 1395, 1446, 1453, 1456, 1464, 1494, 1530, 1534, 1609, 1644, 1688, 1693, 3022, 3047, 3052, 3076, 3110, 3114, 3132, 3145, 3145, 3158, 3168, 3170, 3188, 3202, 3210, 3237, 3241
Zero-point energy: 174.8 kcal/mol
Entropy at 298.15 K (vibrations below 60 cm^-1 counted as 60): 528.9 J/(mol K)
Rotational constants (GHz): 0.612, 0.405, 0.348

**C=C[C@H](C[C@H](C=C)[C@@H]1CO1)c1ccncc1, C14H17NO**

Vibrational wavenumbers, cm⁻¹: 30, 43, 47, 69, 85, 100, 123, 147, 202, 213, 227, 246, 324, 342, 371, 386, 415, 447, 512, 552, 570, 622, 677, 685, 712, 760, 789, 799, 838, 880, 888, 894, 939, 945, 954, 975, 983, 989, 1002, 1004, 1010, 1028, 1036, 1058, 1088, 1091, 1104, 1113, 1132, 1165, 1180, 1185, 1226, 1229, 1243, 1264, 1280, 1289, 1313, 1315, 1331, 1347, 1356, 1381, 1394, 1435, 1446, 1456, 1468, 1495, 1529, 1533, 1609, 1644, 1688, 1692, 3024, 3030, 3034, 3079, 3112, 3118, 3138, 3144, 3152, 3159, 3168, 3170, 3189, 3191, 3213, 3232, 3244
Zero-point energy: 174.9 kcal/mol
Entropy at 298.15 K (vibrations below 60 cm^-1 counted as 60): 526.1 J/(mol K)
Rotational constants (GHz): 0.721, 0.356, 0.299

**O=CCO/C=C/Cc1ccccc1, C11H12O2**

Vibrational wavenumbers, cm⁻¹: 19, 32, 52, 79, 101, 123, 200, 258, 265, 314, 328, 405, 411, 482, 533, 592, 627, 663, 711, 756, 763, 802, 842, 861, 910, 933, 962, 989, 1006, 1019, 1029, 1050, 1082, 1099, 1112, 1116, 1172, 1196, 1199, 1226, 1249, 1251, 1297, 1329, 1346, 1357, 1369, 1381, 1416, 1480, 1488, 1490, 1532, 1633, 1653, 1708, 1793, 2961, 3015, 3029, 3062, 3071, 3169, 3174, 3186, 3188, 3195, 3197, 3207
Zero-point energy: 128.0 kcal/mol
Entropy at 298.15 K (vibrations below 60 cm^-1 counted as 60): 471.0 J/(mol K)
Rotational constants (GHz): 1.889, 0.278, 0.264